# Bond dissociation enthalpy by substituent, calculated (gas phase, 298.15 K, machine-learned potential, ±0.02 eV)

substituent: molecule; product; bond dissociation enthalpy (eV)
H: CC(=O)Nc1cccc(C(N)=O)c1; CC(=O)Nc1[c]ccc(C(N)=O)c1 + [H]; 4.908
amino: NCC(=O)Nc1cccc(C(N)=O)c1; NCC(=O)Nc1[c]ccc(C(N)=O)c1 + [H]; 4.918
fluoro: NC(=O)c1cccc(NC(=O)CF)c1; NC(=O)c1cc[c]c(NC(=O)CF)c1 + [H]; 4.922
methoxy: COCC(=O)Nc1cccc(C(N)=O)c1; COCC(=O)Nc1[c]ccc(C(N)=O)c1 + [H]; 4.919
bromo: NC(=O)c1cccc(NC(=O)CBr)c1; NC(=O)c1cc[c]c(NC(=O)CBr)c1 + [H]; 4.925
ethynyl: C#CCC(=O)Nc1cccc(C(N)=O)c1; C#CCC(=O)Nc1[c]ccc(C(N)=O)c1 + [H]; 4.919
hydroxy: NC(=O)c1cccc(NC(=O)CO)c1; NC(=O)c1cc[c]c(NC(=O)CO)c1 + [H]; 4.910
cyano: N#CCC(=O)Nc1cccc(C(N)=O)c1; N#CCC(=O)Nc1[c]ccc(C(N)=O)c1 + [H]; 4.932
methoxycarbonyl: COC(=O)CC(=O)Nc1cccc(C(N)=O)c1; COC(=O)CC(=O)Nc1[c]ccc(C(N)=O)c1 + [H]; 4.930
methylsulfonyl: CS(=O)(=O)CC(=O)Nc1cccc(C(N)=O)c1; CS(=O)(=O)CC(=O)Nc1[c]ccc(C(N)=O)c1 + [H]; 4.939
formyl: NC(=O)c1cccc(NC(=O)CC=O)c1; NC(=O)c1cc[c]c(NC(=O)CC=O)c1 + [H]; 4.929
isopropyl: CC(C)CC(=O)Nc1cccc(C(N)=O)c1; CC(C)CC(=O)Nc1[c]ccc(C(N)=O)c1 + [H]; 4.906
carboxy: NC(=O)c1cccc(NC(=O)CC(=O)O)c1; NC(=O)c1cc[c]c(NC(=O)CC(=O)O)c1 + [H]; 4.929
acetoxy: CC(=O)OCC(=O)Nc1cccc(C(N)=O)c1; CC(=O)OCC(=O)Nc1[c]ccc(C(N)=O)c1 + [H]; 4.931
vinyl: C=CCC(=O)Nc1cccc(C(N)=O)c1; C=CCC(=O)Nc1[c]ccc(C(N)=O)c1 + [H]; 4.913
chloro: NC(=O)c1cccc(NC(=O)CCl)c1; NC(=O)c1cc[c]c(NC(=O)CCl)c1 + [H]; 4.924
trifluoromethyl: NC(=O)c1cccc(NC(=O)CC(F)(F)F)c1; NC(=O)c1cc[c]c(NC(=O)CC(F)(F)F)c1 + [H]; 4.923
dimethylamino: CN(C)CC(=O)Nc1cccc(C(N)=O)c1; CN(C)CC(=O)Nc1[c]ccc(C(N)=O)c1 + [H]; 4.917
cyclopropyl: NC(=O)c1cccc(NC(=O)CC2CC2)c1; NC(=O)c1cc[c]c(NC(=O)CC2CC2)c1 + [H]; 4.909
tert-butyl: CC(C)(C)CC(=O)Nc1cccc(C(N)=O)c1; CC(C)(C)CC(=O)Nc1[c]ccc(C(N)=O)c1 + [H]; 4.908
acetamido: CC(=O)NCC(=O)Nc1cccc(C(N)=O)c1; CC(=O)NCC(=O)Nc1[c]ccc(C(N)=O)c1 + [H]; 4.937
methyl: CCC(=O)Nc1cccc(C(N)=O)c1; CCC(=O)Nc1[c]ccc(C(N)=O)c1 + [H]; 4.907
ethyl: CCCC(=O)Nc1cccc(C(N)=O)c1; CCCC(=O)Nc1[c]ccc(C(N)=O)c1 + [H]; 4.907
nitro: NC(=O)c1cccc(NC(=O)C[N+](=O)[O-])c1; NC(=O)c1cc[c]c(NC(=O)C[N+](=O)[O-])c1 + [H]; 4.934
methylthio: CSCC(=O)Nc1cccc(C(N)=O)c1; CSCC(=O)Nc1[c]ccc(C(N)=O)c1 + [H]; 4.920
hydroxymethyl: NC(=O)c1cccc(NC(=O)CCO)c1; NC(=O)c1cc[c]c(NC(=O)CCO)c1 + [H]; 4.915
mercapto: NC(=O)c1cccc(NC(=O)CS)c1; NC(=O)c1cc[c]c(NC(=O)CS)c1 + [H]; 4.922
aminomethyl: NCCC(=O)Nc1cccc(C(N)=O)c1; NCCC(=O)Nc1[c]ccc(C(N)=O)c1 + [H]; 4.918
carbamoyl: NC(=O)CC(=O)Nc1cccc(C(N)=O)c1; NC(=O)CC(=O)Nc1[c]ccc(C(N)=O)c1 + [H]; 4.944
acetyl: CC(=O)CC(=O)Nc1cccc(C(N)=O)c1; CC(=O)CC(=O)Nc1[c]ccc(C(N)=O)c1 + [H]; 4.931